Isomers, calculated (isolated molecules, 298.15 K)

C9H8F2OS (±0.01 eV):

| isomer | enthalpy above the lowest of these (eV) |
| --- | --- |
| O=C[C@@H](/C=C\c1cccs1)C(F)F | 0.033 |
| O=C[C@@H](/C=C/c1cccs1)C(F)F | 0.000 |

C15H23BrN4O2 (±0.04 eV):

| isomer | enthalpy above the lowest of these (eV) |
| --- | --- |
| C#CC(=C)N1C[C@@H](CC)[C@@]2(/C=N/OCN)COCN[C@@H]2[C@@H]1Br | 2.069 |
| CN(c1cc(CO)cc(NN)c1Br)[C@@]1(C)C[C@@]2(O)CC[C@H]2N1 | 0.000 |

C3F4N2O (±0.02 eV):

| isomer | enthalpy above the lowest of these (eV) |
| --- | --- |
| Fc1nnoc1C(F)(F)F | 0.885 |
| Fc1nc(C(F)(F)F)no1 | 0.000 |